Computed conformers (gas phase, atoms numbered as in the SMILES, hydrogens last, from a machine-learned potential, ±0.004 eV)

C#C/C(=C/O)C1CC1

conformer  shape                                 ΔE (eV)
1          C3-C4-O5-H11 -3°; C2-C3-C6-C7 -124°   0.000
2          C3-C4-O5-H11 180°; C2-C3-C6-C7 55°    0.142
3          C3-C4-O5-H11 -179°; C2-C3-C6-C7 144°  0.168
4          C3-C4-O5-H11 1°; C2-C3-C6-C7 144°     0.212

16
C#C/C(=C/O)C1CC1 conformer 1, 0.000 eV
C 2.60 0.08 1.65
C 1.73 0.31 0.85
C 0.65 0.54 -0.06
C 0.90 1.09 -1.26
O -0.04 1.38 -2.19
C -0.74 0.19 0.36
C -1.56 -0.76 -0.49
C -1.03 -1.20 0.84
H 3.38 -0.10 2.35
H 1.90 1.35 -1.59
H -0.89 1.08 -1.85
H -1.29 0.98 0.85
H -2.62 -0.57 -0.58
H -1.09 -1.17 -1.37
H -1.72 -1.31 1.65
H -0.20 -1.89 0.84

16
C#C/C(=C/O)C1CC1 conformer 2, 0.142 eV
C 2.08 2.01 -0.95
C 1.09 1.33 -0.79
C -0.04 0.48 -0.58
C -1.26 0.96 -0.84
O -2.37 0.20 -0.69
C 0.20 -0.91 -0.09
C 0.99 -1.12 1.16
C -0.48 -1.38 1.16
H 2.93 2.62 -1.10
H -1.40 1.98 -1.19
H -3.14 0.72 -0.92
H 0.33 -1.65 -0.87
H 1.35 -0.23 1.66
H 1.67 -1.96 1.20
H -0.82 -2.40 1.20
H -1.12 -0.67 1.67

16
C#C/C(=C/O)C1CC1 conformer 3, 0.168 eV
C 2.92 1.36 -0.76
C 1.79 1.03 -0.49
C 0.47 0.59 -0.17
C -0.50 1.52 -0.13
O -1.79 1.22 0.16
C 0.30 -0.87 0.08
C -0.66 -1.41 1.11
C -0.93 -1.63 -0.35
H 3.91 1.66 -0.99
H -0.27 2.56 -0.34
H -2.32 2.02 0.12
H 1.23 -1.42 -0.01
H -1.29 -0.70 1.62
H -0.33 -2.25 1.70
H -0.78 -2.62 -0.76
H -1.74 -1.06 -0.79

16
C#C/C(=C/O)C1CC1 conformer 4, 0.212 eV
C 0.19 -3.24 0.70
C -0.02 -2.06 0.62
C -0.23 -0.65 0.47
C -1.06 -0.06 1.35
O -1.42 1.24 1.42
C 0.52 0.00 -0.64
C -0.06 1.13 -1.47
C 1.09 1.40 -0.54
H 0.36 -4.29 0.79
H -1.54 -0.64 2.12
H -1.00 1.74 0.72
H 1.12 -0.70 -1.20
H -1.05 1.49 -1.21
H 0.14 1.12 -2.52
H 2.06 1.57 -0.98
H 0.92 1.94 0.38

CN(CO)C(=O)CCO

conformer  shape                                                                                                                    ΔE (eV)
1          C1-N2-C3-O4 91°; N2-C3-O4-H15 71°; C1-N2-C5-O6 -163°; N2-C5-C7-C8 171°; C5-C7-C8-O9 64°; hydrogen bond O9-H···O6 2.07 Å  0.000
2          C1-N2-C3-O4 91°; N2-C3-O4-H15 71°; C1-N2-C5-O6 -163°; N2-C5-C7-C8 167°; C5-C7-C8-O9 65°; hydrogen bond O9-H···O6 2.05 Å  0.002
3          C1-N2-C3-O4 73°; N2-C3-O4-H15 68°; C1-N2-C5-O6 5°; N2-C5-C7-C8 112°; C5-C7-C8-O9 -69°; hydrogen bond O4-H···O9 1.93 Å    0.044
4          C1-N2-C3-O4 80°; N2-C3-O4-H15 -170°; C1-N2-C5-O6 8°; N2-C5-C7-C8 176°; C5-C7-C8-O9 63°; hydrogen bond O9-H···O6 2.07 Å   0.119

CP(C)[C@@]1(N)C[C@@H]2CNC[C@@]2(NS(=O)(=O)[C@@]2(C)CCC[C@@H]2F)C1

conformer  shape                                                                                                                                 ΔE (eV)
1          C1-P2-C4-N5 179°; P2-C4-N5-H30 56°; C10-C11-N12-S13 20°; C11-N12-S13-O14 -38°; N12-S13-C16-C17 54°; hydrogen bond N12-H···N5 2.08 Å   0.000
2          C1-P2-C4-N5 -68°; P2-C4-N5-H30 69°; C10-C11-N12-S13 32°; C11-N12-S13-O14 -38°; N12-S13-C16-C17 58°; hydrogen bond N12-H···N5 2.15 Å   0.006
3          C1-P2-C4-N5 178°; P2-C4-N5-H30 43°; C10-C11-N12-S13 69°; C11-N12-S13-O14 75°; N12-S13-C16-C17 -67°; hydrogen bond N12-H···N5 2.03 Å   0.041
4          C1-P2-C4-N5 76°; P2-C4-N5-H30 -62°; C10-C11-N12-S13 46°; C11-N12-S13-O14 -75°; N12-S13-C16-C17 172°; hydrogen bond N12-H···N5 2.06 Å  0.049
5          C1-P2-C4-N5 -45°; P2-C4-N5-H30 78°; C10-C11-N12-S13 85°; C11-N12-S13-O14 -31°; N12-S13-C16-C17 72°; hydrogen bond N5-H···O15 2.20 Å   0.103

CP(C)[C@@]1(N)C[C@@H]2CNC[C@]2(NS(=O)(=O)[C@@]2(C)CCC[C@@H]2F)C1

conformer  shape                                                                                                                                  ΔE (eV)
1          C1-P2-C4-N5 71°; P2-C4-N5-H30 -63°; C10-C11-N12-S13 -177°; C11-N12-S13-O14 -28°; N12-S13-C16-C17 -66°; hydrogen bond N9-H···N5 2.17 Å  0.000
2          C1-P2-C4-N5 76°; P2-C4-N5-H30 -63°; C10-C11-N12-S13 174°; C11-N12-S13-O14 117°; N12-S13-C16-C17 -62°                                   0.064
3          C1-P2-C4-N5 76°; P2-C4-N5-H30 -63°; C10-C11-N12-S13 161°; C11-N12-S13-O14 -110°; N12-S13-C16-C17 175°                                  0.081
4          C1-P2-C4-N5 -75°; P2-C4-N5-H30 -58°; C10-C11-N12-S13 76°; C11-N12-S13-O14 105°; N12-S13-C16-C17 56°; hydrogen bond N5-H···N9 2.05 Å    0.111
5          C1-P2-C4-N5 51°; P2-C4-N5-H30 -56°; C10-C11-N12-S13 66°; C11-N12-S13-O14 123°; N12-S13-C16-C17 58°; hydrogen bond N9-H···N5 2.18 Å     0.114

CC(C)(CCN)c1ccc2cc(OCn3ncnn3)cnc2c1

conformer  shape                                                                                          ΔE (eV)
1          C1-C2-C4-C5 63°; C2-C4-C5-N6 177°; C4-C5-N6-H34 177°; C1-C2-C7-C8 -180°; C11-C12-O13-C14 -2°   0.000
2          C1-C2-C4-C5 -63°; C2-C4-C5-N6 -175°; C4-C5-N6-H34 -57°; C1-C2-C7-C8 1°; C11-C12-O13-C14 -7°    0.062
3          C1-C2-C4-C5 58°; C2-C4-C5-N6 180°; C4-C5-N6-H34 179°; C1-C2-C7-C8 -174°; C11-C12-O13-C14 -5°   0.065
4          C1-C2-C4-C5 47°; C2-C4-C5-N6 54°; C4-C5-N6-H34 53°; C1-C2-C7-C8 -179°; C11-C12-O13-C14 -2°     0.076
5          C1-C2-C4-C5 -60°; C2-C4-C5-N6 -180°; C4-C5-N6-H34 -58°; C1-C2-C7-C8 135°; C11-C12-O13-C14 -2°  0.088

CC[C@@H](C=O)[S@@](C)=O

conformer  shape                                                   ΔE (eV)
1          C1-C2-C3-C4 64°; C2-C3-C4-O5 -138°; C2-C3-S6-C7 -180°   0.000
2          C1-C2-C3-C4 171°; C2-C3-C4-O5 -139°; C2-C3-S6-C7 -179°  0.016
3          C1-C2-C3-C4 76°; C2-C3-C4-O5 19°; C2-C3-S6-C7 -56°      0.022
4          C1-C2-C3-C4 77°; C2-C3-C4-O5 5°; C2-C3-S6-C7 78°        0.064
5          C1-C2-C3-C4 -72°; C2-C3-C4-O5 -9°; C2-C3-S6-C7 62°      0.075

18
CC[C@@H](C=O)[S@@](C)=O conformer 1, 0.000 eV
C 1.87 0.70 1.60
C 1.13 0.97 0.29
C 0.19 -0.17 -0.07
C -0.91 -0.33 0.94
O -1.30 -1.40 1.35
S -0.54 0.22 -1.71
C -1.58 -1.24 -1.87
O -1.44 1.38 -1.51
H 2.47 -0.20 1.53
H 1.17 0.57 2.43
H 2.53 1.53 1.85
H 1.85 1.11 -0.52
H 0.55 1.89 0.36
H 0.71 -1.12 -0.19
H -1.38 0.61 1.28
H -2.07 -1.14 -2.83
H -2.31 -1.27 -1.07
H -0.95 -2.13 -1.86

18
CC[C@@H](C=O)[S@@](C)=O conformer 2, 0.016 eV
C -0.11 -1.41 -2.02
C 0.80 -0.45 -1.26
C 0.37 -0.23 0.18
C 1.42 0.54 0.95
O 1.73 0.28 2.09
S -1.19 0.74 0.17
C -1.42 0.86 1.94
O -0.84 2.09 -0.33
H -0.14 -2.38 -1.54
H -1.13 -1.03 -2.08
H 0.25 -1.55 -3.04
H 1.82 -0.85 -1.26
H 0.84 0.52 -1.76
H 0.15 -1.16 0.71
H 1.89 1.37 0.40
H -1.53 -0.14 2.36
H -0.59 1.38 2.40
H -2.34 1.42 2.08

18
CC[C@@H](C=O)[S@@](C)=O conformer 3, 0.022 eV
C 1.82 1.35 0.61
C 0.57 0.83 -0.11
C 0.41 -0.66 0.09
C -0.10 -1.08 1.44
O -0.66 -0.34 2.20
S -0.68 -1.44 -1.19
C -2.13 -0.42 -0.93
O -0.11 -1.05 -2.50
H 1.93 2.42 0.45
H 2.71 0.86 0.24
H 1.75 1.18 1.68
H 0.64 1.03 -1.18
H -0.31 1.34 0.28
H 1.35 -1.19 -0.11
H 0.05 -2.14 1.70
H -2.90 -0.82 -1.58
H -2.44 -0.46 0.11
H -1.89 0.60 -1.22

18
CC[C@@H](C=O)[S@@](C)=O conformer 4, 0.064 eV
C 1.27 -1.67 0.91
C 1.08 -0.49 -0.04
C -0.10 0.38 0.37
C 0.22 1.29 1.54
O 1.32 1.36 2.03
S -0.65 1.48 -0.99
C -1.54 0.23 -1.93
O -1.68 2.37 -0.42
H 2.13 -2.27 0.61
H 0.39 -2.31 0.92
H 1.46 -1.31 1.92
H 0.93 -0.87 -1.06
H 1.97 0.13 -0.06
H -0.99 -0.21 0.63
H -0.63 1.88 1.92
H -2.34 -0.16 -1.30
H -1.97 0.74 -2.79
H -0.87 -0.56 -2.26